# Reaction enthalpies from bond strengths (calculated, isolated molecules, 298.15 K, bond dissociation enthalpies in kcal/mol, from a machine-learned potential, ±0.7 kcal/mol)

COC(=O)CC(=O)Nc1cccc(CN)c1 + ClCl → COC(=O)C(Cl)C(=O)Nc1cccc(CN)c1 + Cl: ΔH -22.0 kcal/mol
  broken: C-H in COC(=O)CC(=O)Nc1cccc(CN)c1 92.1, Cl-Cl in ClCl 57.8
  formed: C-Cl in COC(=O)C(Cl)C(=O)Nc1cccc(CN)c1 68.9, H-Cl in Cl 103.0